Enthalpies of isomers of C11H15N5O4 (calculated, isolated molecules, 298.15 K, machine-learned potential, ±1.3 kJ/mol)

isomer                                        ΔH relative to the lowest isomer listed (kJ/mol)
NC(=O)[C@@H](C[C@H](O)CC(=O)Oc1cnncn1)N1CC1   0.0
NC(=O)[C@@H](C[C@@H](O)CC(=O)Oc1cnncn1)N1CC1  5.3